Enthalpies of isomers, computed (gas phase, 298.15 K, from a machine-learned potential, ±0.009 eV)

**C6H13NO2**

isomer	enthalpy above the lowest of these (eV)
CO[C@H]1C[C@@H](CN)CO1	0.004
CO[C@H]1C[C@H](CN)CO1	0.000

**C5H8ClNO2**

isomer	enthalpy above the lowest of these (eV)
COC(=O)[C@H]1N[C@H]1CCl	0.064
COC(=O)[C@H]1N[C@@H]1CCl	0.000

**C15H20O2**

isomer	enthalpy above the lowest of these (eV)
C=C[C@H](OC/C=C/COC)c1ccc(C)cc1	0.027
C=C[C@H](OC/C=C\COC)c1ccc(C)cc1	0.000

**C10H17NO3**

isomer	enthalpy above the lowest of these (eV)
OCCO/N=C\[C@]12CCC[C@@H]1CCO2	0.603
OCCO/N=C/[C@]12CCC[C@@H]1CCO2	0.601
OCCO/N=C\[C@]12CCC[C@H]1CCO2	0.038
OCCO/N=C/[C@]12CCC[C@H]1CCO2	0.000

**C8H14O**

isomer	enthalpy above the lowest of these (eV)
OCC/C=C\C1CCC1	0.035
OCC/C=C/C1CCC1	0.000

**C12H24N2O5S**

isomer	enthalpy above the lowest of these (eV)
CN[C@]1(CO)[C@H](CS(C)(=O)=O)CC[C@@H]1NCC(=O)OC	0.059
CN[C@]1(CO)[C@@H](CS(C)(=O)=O)CC[C@@H]1NCC(=O)OC	0.043
CN[C@]1(CO)[C@H](CS(C)(=O)=O)CC[C@H]1NCC(=O)OC	0.041
CN[C@]1(CO)[C@@H](CS(C)(=O)=O)CC[C@H]1NCC(=O)OC	0.000